**Enthalpies of homolysis, calculated (gas phase, 298.15 K, from a machine-learned potential, ±0.02 eV)**

CC(C)CC=CF

| bond | radicals formed | enthalpy of homolysis (eV) |
| --- | --- | --- |
| C-F | [CH]=CCC(C)C + fluorine atom ([F]) | 5.389 |
| C-H | CC(C)CC=[C]F + hydrogen atom ([H]) | 4.898 |
| C-H | CC(C)C[C]=CF + hydrogen atom ([H]) | 4.829 |
| C-C | [CH2]C(C)C + [CH]=CF | 4.548 |
| C-H | [CH2]C(C)CC=CF + hydrogen atom ([H]) | 4.435 |
| C-H | C[C](C)CC=CF + hydrogen atom ([H]) | 4.224 |
| C-C | methyl radical ([CH3]) + C[CH]CC=CF | 3.857 |
| C-H | CC(C)[CH]C=CF + hydrogen atom ([H]) | 3.775 |
| C-C | isopropyl radical (C[CH]C) + [CH2]C=CF | 3.189 |

CC(C)CC=CN(C)C

| bond | radicals formed | enthalpy of homolysis (eV) |
| --- | --- | --- |
| C-H | CC(C)C[C]=CN(C)C + hydrogen atom ([H]) | 4.741 |
| C-H | CC(C)CC=[C]N(C)C + hydrogen atom ([H]) | 4.631 |
| C-H | [CH2]C(C)CC=CN(C)C + hydrogen atom ([H]) | 4.402 |
| C-C | [CH2]C(C)C + [CH]=CN(C)C | 4.398 |
| C-H | C[C](C)CC=CN(C)C + hydrogen atom ([H]) | 4.216 |
| C-N | [CH]=CCC(C)C + C[N]C | 4.121 |
| C-H | [CH2]N(C)C=CCC(C)C + hydrogen atom ([H]) | 3.936 |
| C-C | methyl radical ([CH3]) + C[CH]CC=CN(C)C | 3.847 |
| C-H | CC(C)[CH]C=CN(C)C + hydrogen atom ([H]) | 3.650 |
| C-C | isopropyl radical (C[CH]C) + [CH2]C=CN(C)C | 3.098 |
| C-N | C[N]C=CCC(C)C + methyl radical ([CH3]) | 2.899 |